A relaxed molecule, calculated positions (Å). Atoms in no particular order

atom x y z
H1 0.742 2.403 -0.271
O2 1.171 -2.800 -0.126
H3 -0.617 0.578 -1.265
H4 -1.716 2.193 0.298
H5 1.139 1.368 1.099
H6 1.723 0.960 -0.521
H7 1.741 -3.230 -0.776
H8 0.170 -0.978 1.231
H9 -1.366 1.117 1.649
H10 -1.136 -1.442 0.166
C11 -1.558 1.151 0.575
O12 1.118 -1.305 -1.789
C13 -0.189 -0.898 0.203
C14 -0.387 0.559 -0.199
C15 0.882 1.367 0.037
C16 0.762 -1.644 -0.691
H17 -2.481 0.605 0.380

Bonds of each atom but hydrogen, with their lengths:
O2: H7 0.966, C16 1.350
C11: H4 1.090, H9 1.092, C14 1.523, H17 1.090
O12: C16 1.203
C13: H8 1.092, H10 1.093, C14 1.524, C16 1.503
C14: H3 1.091, C11 1.523, C13 1.524, C15 1.523
C15: H1 1.090, H5 1.093, H6 1.088, C14 1.523
C16: O2 1.350, O12 1.203, C13 1.503

Double bond: O12=C16

SMILES: CC(C)CC(=O)O

Atoms in the order of the SMILES: C15, C14, C11, C13, C16, O12, O2